## Tautomers (calculated, gas phase, 298.15 K, machine-learned potential, ±0.5 kcal/mol)

tautomer A: tautomer B, ΔH (A to B) (kcal/mol), ΔG (A to B) (kcal/mol)
C#CC1CCCCC1=O: C#CC1CCCC=C1O, 9.5, 9.6
C#CC1CCCCC1=O: C#CC1=C(O)CCCC1, 1.4, 1.5
CC(C)CC(=O)CC(=O)N=[N+]=[N-]: CC(C)CC(O)=CC(=O)N=[N+]=[N-], -4.2, -3.1
CC(C)CC(=O)CC(=O)N=[N+]=[N-]: C=C(C)C=C(O)C=C(O)N[NH+]=[N-], 56.9, 57.1
CC(C)CC(=O)CC(=O)N=[N+]=[N-]: C=C(C)C=C(O)CC(=O)N[NH+]=[N-], 42.2, 41.9